Calculated geometry and vibrations (isolated molecules, Å, at the energy minimum)

c1ccc(S[C@H]2CC[C@H]3NCCC[C@@H]32)cc1, C14H19NS

35
c1ccc(S[C@H]2CC[C@H]3NCCC[C@@H]32)cc1 C14H19NS
C 2.831 -1.160 0.406
H 3.680 -0.603 2.310
H 2.166 -1.887 0.877
C 0.171 2.107 1.088
H 1.770 -1.278 -1.490
C 1.433 1.312 0.782
H 0.883 1.744 -1.835
C -3.225 -0.061 -1.126
H 0.378 3.092 1.504
S -0.849 0.356 -2.450
H 3.972 0.557 1.006
C -2.494 -2.577 -0.193
H 2.307 1.280 2.620
H -0.415 1.548 1.818
C 0.176 1.196 -1.205
C -1.964 -0.572 -1.434
H -2.209 -3.557 0.163
H -0.638 -2.244 -1.229
H 3.723 -1.692 0.076
H -3.506 0.912 -1.504
H -1.608 1.869 -0.154
H 2.803 0.136 -1.326
C -0.571 2.176 -0.270
H -5.088 -0.399 -0.119
C -4.112 -0.802 -0.351
H -4.436 -2.633 0.719
C 2.112 -0.519 -0.784
N 2.040 0.618 1.902
H 2.164 1.975 0.282
C -1.607 -1.841 -0.970
H -0.575 3.179 -0.693
C 0.957 0.303 -0.253
H 0.253 -0.358 0.266
C -3.746 -2.058 0.119
C 3.222 -0.118 1.448

Harmonic vibrations (cm^-1): 26, 40, 56, 93, 124, 148, 193, 213, 294, 320, 338, 378, 397, 411, 416, 442, 469, 514, 521, 554, 594, 624, 708, 714, 747, 763, 806, 834, 856, 862, 879, 914, 932, 940, 957, 974, 992, 993, 1008, 1017, 1036, 1045, 1077, 1082, 1091, 1112, 1121, 1130, 1161, 1169, 1173, 1189, 1195, 1208, 1223, 1239, 1269, 1286, 1296, 1300, 1304, 1325, 1333, 1342, 1344, 1356, 1376, 1380, 1412, 1429, 1471, 1477, 1486, 1491, 1496, 1509, 1511, 1513, 1620, 1632, 2888, 2936, 3009, 3019, 3036, 3037, 3053, 3070, 3074, 3084, 3089, 3098, 3120, 3181, 3186, 3195, 3201, 3209, 3516
Zero-point energy: 803.2 kJ/mol
Entropy at 298.15 K (vibrations below 60 cm^-1 counted as 60): 494.4 J/(mol K)
Rotational constants (GHz): 0.783, 0.319, 0.298

c1ccc(S[C@H]2CC[C@@H]3NCCC[C@H]32)cc1, C14H19NS

35
c1ccc(S[C@H]2CC[C@@H]3NCCC[C@H]32)cc1 C14H19NS
H 0.238 3.178 0.212
H 1.895 -1.005 -0.370
H 0.413 0.178 -4.135
H -1.236 0.505 0.362
H -0.804 2.542 -3.189
C 1.247 -0.997 -2.476
H 0.180 0.948 1.306
H 0.639 -1.819 -2.858
H -0.040 -1.927 5.187
H -1.355 2.912 0.916
C 0.545 0.648 -0.816
H 2.040 -2.284 3.890
C -0.137 0.928 -2.147
C -1.298 2.804 -1.228
S -0.237 -2.061 -0.452
H 1.461 1.253 -0.817
H 1.690 1.003 -3.237
H -2.253 -1.660 1.525
C -0.149 -2.000 1.315
H -1.075 0.345 -2.167
H -1.499 3.865 -1.378
C 1.098 -2.148 3.378
C 1.059 -2.187 1.990
C -1.281 -1.796 3.439
H -2.194 -1.647 3.997
H 1.965 -2.371 1.428
C -0.072 -1.953 4.107
C -0.319 1.099 0.346
N -0.391 2.351 -2.285
H -2.261 2.272 -1.265
H 2.285 -1.256 -2.672
C -0.668 2.574 0.139
C 0.838 0.329 -3.143
C 0.996 -0.814 -0.950
C -1.319 -1.810 2.049

Harmonic vibrations (cm^-1): 24, 43, 50, 95, 128, 172, 203, 237, 267, 291, 343, 346, 396, 409, 436, 446, 491, 499, 543, 590, 624, 660, 693, 704, 715, 759, 803, 834, 855, 856, 882, 917, 921, 927, 933, 978, 987, 1004, 1005, 1016, 1028, 1045, 1063, 1086, 1093, 1108, 1120, 1128, 1157, 1171, 1172, 1184, 1194, 1198, 1224, 1244, 1261, 1281, 1291, 1304, 1309, 1321, 1333, 1339, 1346, 1366, 1376, 1382, 1406, 1427, 1473, 1480, 1487, 1493, 1495, 1509, 1513, 1514, 1621, 1632, 2910, 2939, 2992, 3034, 3037, 3050, 3054, 3080, 3084, 3088, 3091, 3099, 3114, 3178, 3182, 3192, 3198, 3208, 3515
Zero-point energy: 803.3 kJ/mol
Entropy at 298.15 K (vibrations below 60 cm^-1 counted as 60): 492.6 J/(mol K)
Rotational constants (GHz): 0.858, 0.320, 0.264